Conformers (calculated, isolated molecules, atoms numbered as in the SMILES, hydrogens last, ±0.4 kJ/mol)

CS(=O)(=O)COC(=O)Cc1ccncc1:

conformer: shape | relative energy (kJ/mol)
1: C1-S2-C5-O6 67°; S2-C5-O6-C7 -97°; C5-O6-C7-O8 -7°; O6-C7-C9-C10 -85°; C7-C9-C10-C11 -101° | 0.0
2: C1-S2-C5-O6 66°; S2-C5-O6-C7 -98°; C5-O6-C7-O8 -7°; O6-C7-C9-C10 -84°; C7-C9-C10-C11 -98° | 0.0
3: C1-S2-C5-O6 69°; S2-C5-O6-C7 -97°; C5-O6-C7-O8 -5°; O6-C7-C9-C10 -88°; C7-C9-C10-C11 -110° | 0.2
4: C1-S2-C5-O6 56°; S2-C5-O6-C7 96°; C5-O6-C7-O8 13°; O6-C7-C9-C10 52°; C7-C9-C10-C11 61° | 1.4

CS(=O)(=O)OCC(=O)OCCO:

1: C1-S2-O5-C6 129°; S2-O5-C6-C7 75°; O5-C6-C7-O8 178°; C6-C7-O9-C10 -175°; C7-O9-C10-C11 179°; hydrogen bond O12-H···O3 2.05 Å | 0.0
2: C1-S2-O5-C6 116°; S2-O5-C6-C7 -79°; O5-C6-C7-O8 -3°; C6-C7-O9-C10 -179°; C7-O9-C10-C11 -89° | 5.7
3: C1-S2-O5-C6 116°; S2-O5-C6-C7 -79°; O5-C6-C7-O8 -3°; C6-C7-O9-C10 180°; C7-O9-C10-C11 -82° | 8.1
4: C1-S2-O5-C6 -118°; S2-O5-C6-C7 75°; O5-C6-C7-O8 9°; C6-C7-O9-C10 179°; C7-O9-C10-C11 -83° | 8.7
5: C1-S2-O5-C6 -127°; S2-O5-C6-C7 74°; O5-C6-C7-O8 -165°; C6-C7-O9-C10 -178°; C7-O9-C10-C11 -170° | 10.3

C[S@](=O)CC(=O)OCBr:

1: C1-S2-C4-C5 71°; S2-C4-C5-O6 -80°; C4-C5-O7-C8 -175°; C5-O7-C8-Br9 -86° | 0.0
2: C1-S2-C4-C5 -67°; S2-C4-C5-O6 92°; C4-C5-O7-C8 173°; C5-O7-C8-Br9 -83° | 1.5
3: C1-S2-C4-C5 -72°; S2-C4-C5-O6 11°; C4-C5-O7-C8 -176°; C5-O7-C8-Br9 82° | 4.1
4: C1-S2-C4-C5 168°; S2-C4-C5-O6 -129°; C4-C5-O7-C8 -180°; C5-O7-C8-Br9 -86° | 6.2

C[S@](=O)CC(=O)OCC(F)(F)F:

1: C1-S2-C4-C5 71°; S2-C4-C5-O6 -80°; C4-C5-O7-C8 -175°; C5-O7-C8-C9 -104°; O7-C8-C9-F10 180° | 0.0
2: C1-S2-C4-C5 72°; S2-C4-C5-O6 -80°; C4-C5-O7-C8 -173°; C5-O7-C8-C9 -173°; O7-C8-C9-F10 -180° | 0.5
3: C1-S2-C4-C5 -76°; S2-C4-C5-O6 72°; C4-C5-O7-C8 179°; C5-O7-C8-C9 177°; O7-C8-C9-F10 62° | 3.2
4: C1-S2-C4-C5 56°; S2-C4-C5-O6 -91°; C4-C5-O7-C8 -174°; C5-O7-C8-C9 97°; O7-C8-C9-F10 -178° | 4.2
5: C1-S2-C4-C5 -65°; S2-C4-C5-O6 -72°; C4-C5-O7-C8 -178°; C5-O7-C8-C9 174°; O7-C8-C9-F10 61° | 5.2

C[S@](=O)CC(=O)OC[C@@H]1CO1:

1: C1-S2-C4-C5 71°; S2-C4-C5-O6 -80°; C4-C5-O7-C8 -174°; C5-O7-C8-C9 178°; O7-C8-C9-C10 150° | 0.0
2: C1-S2-C4-C5 -56°; S2-C4-C5-O6 112°; C4-C5-O7-C8 170°; C5-O7-C8-C9 -108°; O7-C8-C9-C10 140° | 1.2
3: C1-S2-C4-C5 70°; S2-C4-C5-O6 -82°; C4-C5-O7-C8 -172°; C5-O7-C8-C9 169°; O7-C8-C9-C10 -92° | 1.7
4: C1-S2-C4-C5 70°; S2-C4-C5-O6 -80°; C4-C5-O7-C8 -173°; C5-O7-C8-C9 -81°; O7-C8-C9-C10 -88° | 3.2
5: C1-S2-C4-C5 -70°; S2-C4-C5-O6 4°; C4-C5-O7-C8 180°; C5-O7-C8-C9 77°; O7-C8-C9-C10 144° | 4.9